Isomers (calculated, gas phase, 298.15 K)

C10H15F3Si (±0.01 eV)

isomer                            ΔH relative to the lowest isomer listed (eV)
C[Si](C)(C)/C=C/C=C/C=C/C(F)(F)F  0.000
C[Si](C)(C)/C=C/C=C\C=C\C(F)(F)F  0.021
C[Si](C)(C)/C=C/C=C/C=C\C(F)(F)F  0.116
C[Si](C)(C)/C=C/C=C\C=C/C(F)(F)F  0.128

C8H10O (±0.018 eV)

isomer                                 ΔH relative to the lowest isomer listed (eV)
(2-hydroxyethyl)benzene (OCCc1ccccc1)  0.000
C=C/C=C/C(=C)C(C)=O                    1.424
C=C(C)C1C=COC=C1                       1.610
C=CC1=C[C@@H](C(C)=O)C1                1.828
C=C/C(=C\C=O)C1CC1                     2.072
C#C[C@@H]1CCC=C1CO                     2.309
CC#CCC(=C=O)CC                         2.419
C#CC/C(O)=C/C(=C)C                     2.523
C#C[C@@H](CO)CC#CC                     3.359
C#CC[C@@H]1O[C@H]1CC=C                 3.413
CC#CCC=C=CCO                           3.415
C#CCC[C@@H](C#C)CO                     3.505

C9H14O (±0.009 eV)

isomer            ΔH relative to the lowest isomer listed (eV)
C=COC/C=C/C1CCC1  0.000
C=COC/C=C\C1CCC1  0.066

C5H4N2S (±0.016 eV)

isomer            ΔH relative to the lowest isomer listed (eV)
N#Cc1ccc(N)s1     0.000
N#CCc1cncs1       0.053
c1ncc2c(n1)SC2    0.533
C#Cc1csc(N)n1     1.187
C#Cc1nc(S)c[nH]1  1.375
C#Cc1cc(S)n[nH]1  1.820
C#Cc1cc(S)[nH]n1  1.848
C#CNC(=S)NC#C     3.476